Isomers of C6H13NS, computed (gas phase, 298.15 K, ±0.18 kcal/mol)

isomer	relative enthalpy (kcal/mol)
CC(C)[C@@H]1S[C@@H]1CN	1.6
CC(C)[C@@H]1S[C@H]1CN	0.0